Calculated bonds broken and formed (gas phase, 298.15 K, bond dissociation enthalpies in kJ/mol, ±2 kJ/mol)

C#CCc1cccc(C(F)F)c1 + methane (C) -> Cc1cccc(C(F)F)c1 + propyne (C#CC); broken C-C in C#CCc1cccc(C(F)F)c1 380, C-H in methane (C) 438; formed C-C in Cc1cccc(C(F)F)c1 434, C-H in propyne (C#CC) 383; ΔH 818 - 817 = 1 kJ/mol

C#Cc1cccc(CCC(=O)O)c1 + hydrogen ([H][H]) -> water (O) + C#Cc1cccc(CCC=O)c1; broken O-C in C#Cc1cccc(CCC(=O)O)c1 458, H-H in hydrogen ([H][H]) 435; formed O-H in water (O) 496, C-H in C#Cc1cccc(CCC=O)c1 373; ΔH 893 - 869 = 24 kJ/mol